# Calculated conformers (gas phase, atoms numbered as in the SMILES, hydrogens last, ±0.4 kJ/mol)

## O=C(O)[C@H](CCO)NC1CCC1

conformer	shape	ΔE (kJ/mol)
1	O1-C2-O3-H13 178°; O1-C2-C4-C5 -39°; C2-C4-C5-C6 -55°; C4-C5-C6-O7 -61°; C5-C6-O7-H19 174°; hydrogen bond O3-H···N8 1.86 Å; hydrogen bond N8-H···O7 2.07 Å	0.0
2	O1-C2-O3-H13 1°; O1-C2-C4-C5 -92°; C2-C4-C5-C6 170°; C4-C5-C6-O7 69°; C5-C6-O7-H19 -46°; hydrogen bond O7-H···N8 2.00 Å	0.2
3	O1-C2-O3-H13 -177°; O1-C2-C4-C5 -75°; C2-C4-C5-C6 167°; C4-C5-C6-O7 67°; C5-C6-O7-H19 178°; hydrogen bond O3-H···N8 1.89 Å; hydrogen bond N8-H···O7 2.09 Å	3.0
4	O1-C2-O3-H13 179°; O1-C2-C4-C5 -45°; C2-C4-C5-C6 68°; C4-C5-C6-O7 -85°; C5-C6-O7-H19 59°; hydrogen bond O3-H···N8 1.83 Å; hydrogen bond O7-H···O1 1.85 Å	6.5
5	O1-C2-O3-H13 1°; O1-C2-C4-C5 136°; C2-C4-C5-C6 169°; C4-C5-C6-O7 68°; C5-C6-O7-H19 -48°; hydrogen bond O7-H···N8 2.01 Å	8.7

## O=C(O)[C@H](CCO)NOC(F)(F)F

conformer	shape	ΔE (kJ/mol)
1	O1-C2-O3-H14 178°; O1-C2-C4-C5 -32°; C2-C4-C5-C6 -54°; C4-C5-C6-O7 -55°; C5-C6-O7-H20 175°; hydrogen bond N8-H···O7 2.00 Å	0.0
2	O1-C2-O3-H14 1°; O1-C2-C4-C5 -11°; C2-C4-C5-C6 167°; C4-C5-C6-O7 -61°; C5-C6-O7-H20 175°	0.3
3	O1-C2-O3-H14 -177°; O1-C2-C4-C5 -80°; C2-C4-C5-C6 49°; C4-C5-C6-O7 51°; C5-C6-O7-H20 -83°; hydrogen bond O7-H···O1 2.12 Å	3.7
4	O1-C2-O3-H14 0°; O1-C2-C4-C5 151°; C2-C4-C5-C6 177°; C4-C5-C6-O7 -53°; C5-C6-O7-H20 101°	5.1
5	O1-C2-O3-H14 1°; O1-C2-C4-C5 159°; C2-C4-C5-C6 82°; C4-C5-C6-O7 57°; C5-C6-O7-H20 69°	6.3

## O=C(O)[C@H](CCO)Nc1ccccc1

conformer	shape	ΔE (kJ/mol)
1	O1-C2-O3-H15 -178°; O1-C2-C4-C5 -74°; C2-C4-C5-C6 172°; C4-C5-C6-O7 72°; C5-C6-O7-H21 -178°; hydrogen bond N8-H···O7 2.03 Å	0.0
2	O1-C2-O3-H15 -5°; O1-C2-C4-C5 125°; C2-C4-C5-C6 -65°; C4-C5-C6-O7 66°; C5-C6-O7-H21 -157°; hydrogen bond N8-H···O1 2.14 Å	4.4
3	O1-C2-O3-H15 -177°; O1-C2-C4-C5 -77°; C2-C4-C5-C6 62°; C4-C5-C6-O7 -80°; C5-C6-O7-H21 75°; hydrogen bond O7-H···O1 1.98 Å	4.7
4	O1-C2-O3-H15 -1°; O1-C2-C4-C5 90°; C2-C4-C5-C6 -173°; C4-C5-C6-O7 -48°; C5-C6-O7-H21 78°	6.9
5	O1-C2-O3-H15 -2°; O1-C2-C4-C5 88°; C2-C4-C5-C6 -65°; C4-C5-C6-O7 72°; C5-C6-O7-H21 -72°; hydrogen bond O7-H···O1 2.05 Å	8.6

## O=C(O)[C@H](CCl)NB(O)O

conformer	shape	ΔE (kJ/mol)
1	O1-C2-O3-H11 -2°; O1-C2-C4-C5 121°; C2-C4-C5-Cl6 -58°; C2-C4-N7-B8 -161°; C4-N7-B8-O9 0°	0.0
2	O1-C2-O3-H11 -174°; O1-C2-C4-C5 120°; C2-C4-C5-Cl6 74°; C2-C4-N7-B8 -162°; C4-N7-B8-O9 -7°; hydrogen bond N7-H···O1 2.11 Å	11.7
3	O1-C2-O3-H11 -2°; O1-C2-C4-C5 68°; C2-C4-C5-Cl6 61°; C2-C4-N7-B8 -144°; C4-N7-B8-O9 0°	14.5

## O=C(O)[C@H](CF)NC(F)(F)F

conformer	shape	ΔE (kJ/mol)
1	O1-C2-O3-H12 -2°; O1-C2-C4-C5 82°; C2-C4-C5-F6 56°; C2-C4-N7-C8 -90°; C4-N7-C8-F9 52°	0.0
2	O1-C2-O3-H12 0°; O1-C2-C4-C5 -73°; C2-C4-C5-F6 -66°; C2-C4-N7-C8 -82°; C4-N7-C8-F9 172°	0.5
3	O1-C2-O3-H12 179°; O1-C2-C4-C5 -44°; C2-C4-C5-F6 -73°; C2-C4-N7-C8 -138°; C4-N7-C8-F9 65°; hydrogen bond O3-H···N7 2.00 Å	1.6
4	O1-C2-O3-H12 -2°; O1-C2-C4-C5 -94°; C2-C4-C5-F6 178°; C2-C4-N7-C8 -78°; C4-N7-C8-F9 59°	8.7

## O=C(O)[C@H](CF)Nc1ccco1

conformer	shape	ΔE (kJ/mol)
1	O1-C2-O3-H13 -1°; O1-C2-C4-C5 111°; C2-C4-C5-F6 -60°; C2-C4-N7-C8 -76°; C4-N7-C8-C9 124°	0.0
2	O1-C2-O3-H13 -178°; O1-C2-C4-C5 -77°; C2-C4-C5-F6 -179°; C2-C4-N7-C8 -82°; C4-N7-C8-C9 19°	0.7
3	O1-C2-O3-H13 0°; O1-C2-C4-C5 -66°; C2-C4-C5-F6 -67°; C2-C4-N7-C8 -65°; C4-N7-C8-C9 148°	3.1
4	O1-C2-O3-H13 176°; O1-C2-C4-C5 -25°; C2-C4-C5-F6 174°; C2-C4-N7-C8 75°; C4-N7-C8-C9 -36°	5.6
5	O1-C2-O3-H13 1°; O1-C2-C4-C5 -65°; C2-C4-C5-F6 -62°; C2-C4-N7-C8 -168°; C4-N7-C8-C9 21°	6.3